Enthalpies of homolysis of COC(=O)C=C=CC#N, calculated (gas phase, 298.15 K, some bonds left out, machine-learned potential, ±0.5 kcal/mol)

bond: radicals formed | enthalpy of homolysis (kcal/mol)
C-O: methoxy radical (C[O]) + N#CC=C=C[C]=O | 101.0
C-C: CO[C]=O + [CH]=C=CC#N | 79.5
C-C: [CH]=C=CC(=O)OC + [C]#N | 106.3
C-H: [CH2]OC(=O)C=C=CC#N + hydrogen atom ([H]) | 99.8
C-H: COC(=O)[C]=C=CC#N + hydrogen atom ([H]) | 90.6
C-H: COC(=O)C=C=[C]C#N + hydrogen atom ([H]) | 86.3